Calculated electron affinities of radicals (gas phase, 298.15 K, ±0.5 kcal/mol):

{"radical": "FC(F)(F)CN=CC[S]", "anion": "FC(F)(F)CN=CC[S-]", "electron_affinity_kcal_per_mol": 60.3}